Bond strengths (computed, gas phase, 298.15 K, ±0.5 kcal/mol):

**O=C(NCS)OCF**

| bond | radicals formed | bond dissociation enthalpy (kcal/mol) |
| --- | --- | --- |
| C-S | [CH2]NC(=O)OCF + sulfanyl radical ([SH]) | 69.4 |
| S-H | O=C(NC[S])OCF + hydrogen atom ([H]) | 88.4 |
| C-N | [NH]C(=O)OCF + [CH2]S | 91.9 |
| C-H | O=C(N[CH]S)OCF + hydrogen atom ([H]) | 92.7 |
| C-O | O=[C]NCS + [O]CF | 95.7 |
| C-O | [O]C(=O)NCS + [CH2]F | 95.7 |
| C-H | O=C(NCS)O[CH]F + hydrogen atom ([H]) | 102.0 |
| C-N | O=[C]OCF + [NH]CS | 102.5 |
| N-H | O=C([N]CS)OCF + hydrogen atom ([H]) | 109.0 |
| C-F | [CH2]OC(=O)NCS + fluorine atom ([F]) | 115.6 |

**C#Cc1ccc(C(C)C)[nH]1**

| bond | radicals formed | bond dissociation enthalpy (kcal/mol) |
| --- | --- | --- |
| C-C | C#Cc1ccc([CH]C)[nH]1 + methyl radical ([CH3]) | 73.4 |
| C-H | C#Cc1ccc([C](C)C)[nH]1 + hydrogen atom ([H]) | 83.0 |
| N-H | C#CC1=CC=C(C(C)C)[N]1 + hydrogen atom ([H]) | 89.7 |
| C-H | C#Cc1ccc(C([CH2])C)[nH]1 + hydrogen atom ([H]) | 101.4 |
| C-C | C#Cc1cc[c][nH]1 + isopropyl radical (C[CH]C) | 108.8 |
| C-H | C#Cc1c[c]c(C(C)C)[nH]1 + hydrogen atom ([H]) | 119.5 |
| C-H | [C]#Cc1ccc(C(C)C)[nH]1 + hydrogen atom ([H]) | 119.6 |
| C-H | C#Cc1[c]cc(C(C)C)[nH]1 + hydrogen atom ([H]) | 119.9 |
| C-C | [C]#C + CC(C)c1cc[c][nH]1 | 148.0 |

**CC=NCBr**

| bond | radicals formed | bond dissociation enthalpy (kcal/mol) |
| --- | --- | --- |
| C-Br | [CH2]N=CC + bromine atom ([Br]) | 58.2 |
| C-N | CC=[N] + [CH2]Br | 73.8 |
| C-H | CC=N[CH]Br + hydrogen atom ([H]) | 87.0 |
| C-H | [CH2]C=NCBr + hydrogen atom ([H]) | 90.7 |
| C-C | methyl radical ([CH3]) + [CH]=NCBr | 92.9 |
| C-H | C[C]=NCBr + hydrogen atom ([H]) | 97.9 |

**O=[N+]([O-])C=COc1ccccc1**

| bond | radicals formed | bond dissociation enthalpy (kcal/mol) |
| --- | --- | --- |
| C-N | O=[N+][O-] + [CH]=COc1ccccc1 | 73.8 |
| C-O | [CH]=C[N+](=O)[O-] + phenoxy radical ([O]c1ccccc1) | 82.0 |
| C-O | [O]C=C[N+](=O)[O-] + phenyl radical ([c]1ccccc1) | 83.0 |
| C-H | O=[N+]([O-])C=[C]Oc1ccccc1 + hydrogen atom ([H]) | 111.3 |
| C-H | O=[N+]([O-])C=COc1c[c]ccc1 + hydrogen atom ([H]) | 113.3 |
| C-H | O=[N+]([O-])C=COc1[c]cccc1 + hydrogen atom ([H]) | 113.4 |
| C-H | O=[N+]([O-])C=COc1cc[c]cc1 + hydrogen atom ([H]) | 113.7 |
| C-H | O=[N+]([O-])[C]=COc1ccccc1 + hydrogen atom ([H]) | 118.3 |

**O=[N+]([O-])c1ccc(C2CN2)cc1**

| bond | radicals formed | bond dissociation enthalpy (kcal/mol) |
| --- | --- | --- |
| C-N | O=[N+][O-] + [c]1ccc(C2CN2)cc1 | 74.5 |
| N-H | O=[N+]([O-])c1ccc(C2C[N]2)cc1 + hydrogen atom ([H]) | 95.5 |
| C-H | O=[N+]([O-])c1ccc([C]2CN2)cc1 + hydrogen atom ([H]) | 95.6 |
| C-H | O=[N+]([O-])c1ccc(C2[CH]N2)cc1 + hydrogen atom ([H]) | 105.4 |
| C-C | O=[N+]([O-])c1cc[c]cc1 + [CH]1CN1 | 111.6 |
| C-H | O=[N+]([O-])c1c[c]c(C2CN2)cc1 + hydrogen atom ([H]) | 113.9 |
| C-H | O=[N+]([O-])c1[c]cc(C2CN2)cc1 + hydrogen atom ([H]) | 115.3 |